**Bond strengths of CSCS(C)=O (computed, isolated molecules, 298.15 K, machine-learned potential, ±0.018 eV)**

bond	radicals formed	bond dissociation enthalpy (eV)
C-S	[CH2]SC + C[S]=O	2.033
C-S	CSC[S]=O + [CH3]	2.392
C-S	C[S] + [CH2]S(C)=O	3.183
C-S	[CH3] + CS(=O)C[S]	3.249
C-H	CS[CH]S(C)=O + [H]	4.042
C-H	[CH2]SCS(C)=O + [H]	4.120
C-H	[CH2]S(=O)CSC + [H]	4.406